Computed positions (Å) and forces (kcal/mol/Å, ±0.2), one bond to hydrogen stretched or pressed. Atoms in the order of the SMILES, hydrogens last

molecule	bond	relaxed length (Å)	length (Å)	force on H, away from its neighbour (kcal/mol/Å)	energy above the relaxed shape (kcal/mol)
FC(F)(F)c1ccc(CB[SiH3])cc1	C9–H16	1.086	0.999	87.5	3.5

FC(F)(F)c1ccc(CB[SiH3])cc1

atom x y z Fx Fy Fz
F1 1.020 -3.186 -2.430 -0.4 0.1 0.1
C2 -0.242 -2.847 -2.147 0.5 -0.6 -0.6
F3 -0.781 -3.857 -1.454 0.0 0.1 0.2
F4 -0.902 -2.786 -3.313 0.1 0.1 0.1
C5 -0.326 -1.551 -1.400 -0.9 0.1 0.5
C6 -1.499 -1.238 -0.718 0.0 -0.3 -0.4
C7 -1.606 -0.024 -0.058 -0.4 0.2 0.1
C8 -0.558 0.903 -0.089 2.1 0.1 0.4
C9 -0.664 2.206 0.678 79.1 -26.1 -2.1
B10 -0.146 1.545 1.999 1.7 -0.4 -0.8
Si11 1.803 1.455 2.487 -0.4 0.0 0.3
C12 0.621 0.560 -0.757 -1.2 -0.8 -0.2
C13 0.736 -0.656 -1.419 0.9 0.3 -0.1
H14 -2.317 -1.944 -0.699 0.2 0.2 0.1
H15 -2.512 0.220 0.481 0.2 -0.2 -0.1
H16 -1.611 2.522 0.697 -83.1 27.3 2.1
H17 -0.017 2.957 0.233 1.5 -0.7 0.1
H18 -0.949 0.994 2.688 -0.4 0.1 0.2
H19 2.252 0.075 2.769 0.1 0.0 0.0
H20 2.680 2.022 1.437 0.1 0.0 0.0
H21 2.005 2.254 3.720 0.1 -0.1 0.0
H22 1.446 1.259 -0.770 0.5 0.4 0.0
H23 1.647 -0.909 -1.940 -0.2 0.2 0.0